**Geometry (calculated, gas phase, Å, at the energy minimum)**

17
C3H11NOSi
H 1.267 0.693 -2.021
O -1.090 1.694 0.290
H 0.070 1.135 1.919
H -1.358 0.929 -2.011
H -1.680 0.925 2.128
C -0.909 1.561 1.688
N 0.273 -0.590 -0.699
Si -1.132 0.367 -0.673
H -0.461 -2.036 0.620
C 1.485 -0.141 -1.355
H 1.920 -0.947 -1.952
H -2.206 -0.530 -0.197
H 2.241 0.189 -0.635
C 0.482 -1.727 0.172
H 0.883 -2.574 -0.390
H 1.188 -1.500 0.979
H -0.973 2.549 2.137
SMILES: CO[SiH2]N(C)C